Isomers (calculated, isolated molecules, 298.15 K):

C13H22N2O4S (±0.9 kcal/mol):

isomer	relative enthalpy (kcal/mol)
CNC#C[C@@H]1[C@@H](C(C)=O)C[C@H](N)C[C@H]1S(=O)(=O)COC	44.4
O=C(O)[C@@H]1NC[C@@H](C[C@H]2CCCC[C@@H]([N+](=O)[O-])C2)CS1	28.4
O=C(O[C@@H]1CCCNCO1)[C@H]1CN[C@@H]2SCOCC[C@@H]21	0.6
O=S(=O)([C@@H]1CCCN1)[C@@H]1C[C@H]2CO[C@@H]3NCCC[C@]23O1	0.0

C9H13N3O5S (±0.8 kcal/mol):

isomer	relative enthalpy (kcal/mol)
CCS(=O)(=O)/C(=C/CCO)c1n[nH]cc1[N+](=O)[O-]	72.2
CS(=O)(=O)c1cnncc1C(=O)NCCOCO	11.7
COC(=O)[C@]1(S(N)(=O)=O)C[C@H](Oc2cnc[nH]2)C1	0.0

C12H18NO7PS2 (±0.3 kcal/mol):

isomer	relative enthalpy (kcal/mol)
CO[C@@H]([C@@H](O)P(C)C)S(=O)(=O)c1cccnc1C(=O)S(C)(=O)=O	5.0
CO[C@@H]([C@H](O)P(C)C)S(=O)(=O)c1cccnc1C(=O)S(C)(=O)=O	0.0